Computed conformers (gas phase, atoms numbered as in the SMILES, hydrogens last, machine-learned potential, ±0.004 eV)

CN(C)COC(=O)NCCc1ccccc1:

{"conformer": "1", "shape": "C1-N2-C4-O5 -62°; N2-C4-O5-C6 -99°; C4-O5-C6-O7 -4°; O5-C6-N8-C9 168°; C6-N8-C9-C10 -76°", "relative_energy_ev": 0.000}
{"conformer": "2", "shape": "C1-N2-C4-O5 -60°; N2-C4-O5-C6 -99°; C4-O5-C6-O7 -7°; O5-C6-N8-C9 167°; C6-N8-C9-C10 -77°", "relative_energy_ev": 0.001}
{"conformer": "3", "shape": "C1-N2-C4-O5 65°; N2-C4-O5-C6 -172°; C4-O5-C6-O7 0°; O5-C6-N8-C9 -165°; C6-N8-C9-C10 72°", "relative_energy_ev": 0.032}
{"conformer": "4", "shape": "C1-N2-C4-O5 -64°; N2-C4-O5-C6 -179°; C4-O5-C6-O7 -1°; O5-C6-N8-C9 172°; C6-N8-C9-C10 -77°", "relative_energy_ev": 0.072}
{"conformer": "5", "shape": "C1-N2-C4-O5 -65°; N2-C4-O5-C6 180°; C4-O5-C6-O7 0°; O5-C6-N8-C9 -170°; C6-N8-C9-C10 -160°", "relative_energy_ev": 0.075}

CC(=O)NCOC(=O)NCN:

{"conformer": "1", "shape": "C1-C2-N4-C5 -172°; C2-N4-C5-O6 90°; N4-C5-O6-C7 69°; C5-O6-C7-O8 -1°; O6-C7-N9-C10 -174°", "relative_energy_ev": 0.000}
{"conformer": "2", "shape": "C1-C2-N4-C5 172°; C2-N4-C5-O6 -90°; N4-C5-O6-C7 -69°; C5-O6-C7-O8 1°; O6-C7-N9-C10 169°", "relative_energy_ev": 0.056}
{"conformer": "3", "shape": "C1-C2-N4-C5 173°; C2-N4-C5-O6 -92°; N4-C5-O6-C7 -69°; C5-O6-C7-O8 2°; O6-C7-N9-C10 168°", "relative_energy_ev": 0.056}
{"conformer": "4", "shape": "C1-C2-N4-C5 176°; C2-N4-C5-O6 -91°; N4-C5-O6-C7 -67°; C5-O6-C7-O8 0°; O6-C7-N9-C10 9°", "relative_energy_ev": 0.141}
{"conformer": "5", "shape": "C1-C2-N4-C5 172°; C2-N4-C5-O6 -88°; N4-C5-O6-C7 -69°; C5-O6-C7-O8 2°; O6-C7-N9-C10 -7°", "relative_energy_ev": 0.143}

NC[C@]1(C(=O)c2ncno2)CO[C@H]1NC(=O)c1ccccc1:

{"conformer": "1", "shape": "H23-N1-C2-C3 170°; N1-C2-C3-C4 -51°; C2-C3-C4-O5 140°; C3-C4-C6-N7 -26°; O12-C13-N14-C15 -161°; hydrogen bond N1-H···O16 2.26 Å", "relative_energy_ev": 0.000}
{"conformer": "2", "shape": "H23-N1-C2-C3 51°; N1-C2-C3-C4 66°; C2-C3-C4-O5 -164°; C3-C4-C6-N7 -32°; O12-C13-N14-C15 169°; hydrogen bond N1-H···N7 2.30 Å", "relative_energy_ev": 0.039}
{"conformer": "3", "shape": "H23-N1-C2-C3 -171°; N1-C2-C3-C4 47°; C2-C3-C4-O5 -132°; C3-C4-C6-N7 11°; O12-C13-N14-C15 -138°", "relative_energy_ev": 0.053}
{"conformer": "4", "shape": "H23-N1-C2-C3 68°; N1-C2-C3-C4 -64°; C2-C3-C4-O5 96°; C3-C4-C6-N7 3°; O12-C13-N14-C15 -161°; hydrogen bond N1-H···O16 2.24 Å", "relative_energy_ev": 0.078}
{"conformer": "5", "shape": "H23-N1-C2-C3 88°; N1-C2-C3-C4 -174°; C2-C3-C4-O5 -114°; C3-C4-C6-N7 -18°; O12-C13-N14-C15 -141°", "relative_energy_ev": 0.083}